**Conformers, computed (isolated molecules, atoms numbered as in the SMILES, hydrogens last, ±0.4 kJ/mol)**

CC(=O)O[C@](N)(O)Cc1ccc([N+](=O)[O-])cc1

conformer: shape | relative energy (kJ/mol)
- 1: C1-C2-O4-C5 -178°; C2-O4-C5-N6 66°; O4-C5-N6-H21 -64°; O4-C5-O7-H23 64°; O4-C5-C8-C9 -67°; hydrogen bond O7-H···O3 2.03 Å | 0.0
- 2: C1-C2-O4-C5 -179°; C2-O4-C5-N6 68°; O4-C5-N6-H21 -69°; O4-C5-O7-H23 67°; O4-C5-C8-C9 -175°; hydrogen bond N6-H···O3 2.29 Å; hydrogen bond O7-H···O3 2.08 Å | 0.4
- 3: C1-C2-O4-C5 176°; C2-O4-C5-N6 176°; O4-C5-N6-H21 -56°; O4-C5-O7-H23 -63°; O4-C5-C8-C9 -39°; hydrogen bond O7-H···O3 2.03 Å | 2.8
- 4: C1-C2-O4-C5 -176°; C2-O4-C5-N6 -63°; O4-C5-N6-H21 -174°; O4-C5-O7-H23 67°; O4-C5-C8-C9 45°; hydrogen bond N6-H···O3 2.20 Å | 5.5
- 5: C1-C2-O4-C5 -179°; C2-O4-C5-N6 67°; O4-C5-N6-H21 178°; O4-C5-O7-H23 67°; O4-C5-C8-C9 -53°; hydrogen bond N6-H···O3 2.26 Å; hydrogen bond O7-H···O3 2.09 Å | 6.3

O=CCC(=O)OC(=O)CCl

- 1: O1-C2-C3-C4 11°; C2-C3-C4-O5 127°; C3-C4-O6-C7 -24°; C4-O6-C7-O8 -26°; O6-C7-C9-Cl10 170° | 0.0
- 2: O1-C2-C3-C4 137°; C2-C3-C4-O5 6°; C3-C4-O6-C7 -164°; C4-O6-C7-O8 -139°; O6-C7-C9-Cl10 37° | 3.4
- 3: O1-C2-C3-C4 1°; C2-C3-C4-O5 -100°; C3-C4-O6-C7 -160°; C4-O6-C7-O8 -145°; O6-C7-C9-Cl10 157° | 3.8
- 4: O1-C2-C3-C4 142°; C2-C3-C4-O5 29°; C3-C4-O6-C7 -46°; C4-O6-C7-O8 -13°; O6-C7-C9-Cl10 -73° | 7.9

15
O=CCC(=O)OC(=O)CCl conformer 1, 0.0 kJ/mol
O 0.197 1.147 -1.447
C -0.178 1.851 -0.543
C 0.029 1.564 0.924
C 0.983 0.442 1.245
O 1.908 0.557 1.985
O 0.822 -0.766 0.592
C -0.380 -1.149 0.055
O -1.442 -0.769 0.439
C -0.096 -2.125 -1.054
Cl -1.560 -2.899 -1.649
H -0.721 2.788 -0.745
H -0.952 1.354 1.353
H 0.421 2.458 1.408
H 0.371 -1.569 -1.863
H 0.596 -2.884 -0.700

15
O=CCC(=O)OC(=O)CCl conformer 2, 3.4 kJ/mol
O 2.946 2.417 0.881
C 1.977 1.722 1.052
C 0.945 1.491 -0.026
C 0.524 0.055 -0.109
O 0.848 -0.824 0.636
O -0.277 -0.141 -1.199
C -1.040 -1.297 -1.278
O -1.136 -1.864 -2.318
C -1.784 -1.725 -0.034
Cl -2.426 -0.352 0.890
H 1.785 1.231 2.017
H 0.049 2.073 0.210
H 1.316 1.837 -0.989
H -1.115 -2.281 0.615
H -2.614 -2.344 -0.351

15
O=CCC(=O)OC(=O)CCl conformer 3, 3.8 kJ/mol
O 0.344 -1.203 1.758
C 0.355 -2.096 0.949
C -0.070 -1.918 -0.491
C -0.467 -0.490 -0.725
O -1.589 -0.075 -0.757
O 0.642 0.280 -0.885
C 0.584 1.671 -0.710
O 1.259 2.354 -1.402
C -0.276 2.111 0.452
Cl 0.186 3.720 1.007
H 0.673 -3.112 1.226
H -0.916 -2.575 -0.693
H 0.758 -2.206 -1.139
H -1.314 2.133 0.138
H -0.170 1.404 1.271

15
O=CCC(=O)OC(=O)CCl conformer 4, 7.9 kJ/mol
O -2.803 0.898 -2.184
C -2.023 -0.007 -2.035
C -0.727 0.169 -1.271
C -0.407 -1.051 -0.454
O -0.727 -2.164 -0.722
O 0.232 -0.825 0.770
C 1.278 0.039 0.827
O 1.857 0.462 -0.132
C 1.624 0.358 2.256
Cl 0.366 1.420 2.926
H -2.202 -1.005 -2.460
H 0.082 0.294 -1.994
H -0.772 1.072 -0.667
H 2.570 0.885 2.285
H 1.652 -0.546 2.856

O[C@H]1CCC[C@H]2CNCCCC[C@@H]2CC1

- 1: H16-O1-C2-C3 180° | 0.0
- 2: H16-O1-C2-C3 -179° | 0.8
- 3: H16-O1-C2-C3 46° | 4.1
- 4: H16-O1-C2-C3 -179° | 4.5
- 5: H16-O1-C2-C3 -66° | 5.9

O[C@H]1CCC[C@@H]2CNCCCC[C@H]2CC1

- 1: H16-O1-C2-C3 -169° | 0.0
- 2: H16-O1-C2-C3 56° | 0.6
- 3: H16-O1-C2-C3 57° | 6.0
- 4: H16-O1-C2-C3 176° | 6.5
- 5: H16-O1-C2-C3 -68° | 10.6

O[C@H]1CCC[C@@H]2CNCCCC[C@@H]2CC1

- 1: H16-O1-C2-C3 -173° | 0.0
- 2: H16-O1-C2-C3 172° | 1.8
- 3: H16-O1-C2-C3 174° | 6.1
- 4: H16-O1-C2-C3 -71° | 7.5
- 5: H16-O1-C2-C3 61° | 10.4

C1CC[C@H](O[C@H]2CN[C@@H]3CCC[C@@H]32)CNC1

- 1: C3-C4-O5-C6 88°; C4-O5-C6-C7 80° | 0.0
- 2: C3-C4-O5-C6 64°; C4-O5-C6-C7 69° | 2.5
- 3: C3-C4-O5-C6 -63°; C4-O5-C6-C7 108° | 3.6
- 4: C3-C4-O5-C6 151°; C4-O5-C6-C7 172° | 8.7